# Geometry, computed (isolated molecules, Å, at the energy minimum)

21
C9H9NOS
H 0.010 -2.872 2.158
H -0.402 -0.184 -3.316
C -0.297 -0.753 0.566
C -0.369 -0.331 -2.246
H -1.063 -2.699 0.099
H -1.120 -2.323 -2.320
H -0.485 -1.926 3.580
C -0.613 -2.048 2.510
C -0.768 -1.523 -1.684
C 0.567 2.023 -1.585
C 0.865 2.530 -0.347
H 0.674 1.716 1.605
S 1.425 4.129 0.092
C 0.110 0.459 -0.004
N 0.585 1.582 0.615
C 0.082 0.691 -1.389
O -0.213 -0.824 1.923
H 0.691 2.549 -2.515
H 2.717 3.814 0.257
C -0.737 -1.745 -0.288
H -1.659 -2.265 2.289
SMILES: COc1cccc2cc(S)[nH]c12

19
C7H9N3
H -0.050 4.632 0.977
H -0.933 -0.703 -1.023
N 0.698 -2.663 -0.099
C -1.004 1.906 -0.481
H -0.121 -4.324 -1.025
H -1.743 1.576 -1.202
H 1.213 -3.267 0.511
C 0.661 -1.343 0.225
H -1.316 -3.107 -0.534
N 0.802 1.380 0.976
H 1.546 3.005 2.001
C 0.808 2.676 1.280
C -0.114 0.976 0.082
C -0.311 -3.258 -0.938
C -0.182 -0.426 -0.298
C -0.077 3.583 0.713
H -0.276 -2.820 -1.936
H 1.396 -1.021 0.950
N -0.996 3.197 -0.178
SMILES: CN/C=C/c1cnccn1

19
C7H9N3
C 0.795 -0.831 0.019
H 1.296 0.790 -2.761
C -1.003 0.079 1.474
H -0.871 1.207 -0.172
C 2.389 -0.951 -2.145
C 1.783 -1.827 -0.153
H 3.025 -0.989 -3.018
H -2.757 1.930 2.025
N 0.630 0.110 -0.930
C 1.430 0.033 -1.999
C -0.028 -0.829 1.201
H 0.147 -1.607 1.927
H -1.570 -0.028 2.392
N 2.571 -1.897 -1.209
H 1.916 -2.582 0.613
N -1.339 1.149 0.724
H -2.439 2.910 0.597
H -3.420 1.443 0.459
C -2.556 1.890 0.956
SMILES: CN/C=C\c1cnccn1